**Bond dissociation enthalpy by substituent (calculated, isolated molecules, 298.15 K, from a machine-learned potential, ±0.6 kcal/mol)**

| substituent | molecule | product | bond dissociation enthalpy (kcal/mol) |
| --- | --- | --- | --- |
| 4-(trifluoromethyl)phenyl | CCC(Cl)c1ccc(C(F)(F)F)cc1 | CC[C](Cl)c1ccc(C(F)(F)F)cc1 + [H] | 86.1 |
| 4-pyridyl | CCC(Cl)c1ccncc1 | CC[C](Cl)c1ccncc1 + [H] | 86.2 |
| dihydroxyboryl | CCC(Cl)B(O)O | CC[C](Cl)B(O)O + [H] | 89.3 |
| dimethylphosphino | CCC(Cl)P(C)C | CC[C](Cl)P(C)C + [H] | 93.5 |
| tert-butyl | CCC(Cl)C(C)(C)C | CC[C](Cl)C(C)(C)C + [H] | 96.4 |

| substituent | molecule | product | bond dissociation enthalpy (kcal/mol) |
| --- | --- | --- | --- |
| dimethylamino | CN(C)C(=C=O)Cc1ccc(Cl)cc1 | CN(C)[C]=C=O + [CH2]c1ccc(Cl)cc1 | 60.2 |
| 4-chlorophenyl | O=C=C(Cc1ccc(Cl)cc1)c1ccc(Cl)cc1 | O=C=[C]c1ccc(Cl)cc1 + [CH2]c1ccc(Cl)cc1 | 72.2 |
| chloro | O=C=C(Cl)Cc1ccc(Cl)cc1 | O=C=[C]Cl + [CH2]c1ccc(Cl)cc1 | 78.3 |
| H | O=C=CCc1ccc(Cl)cc1 | [CH]=C=O + [CH2]c1ccc(Cl)cc1 | 79.2 |
| methylsulfonyl | CS(=O)(=O)C(=C=O)Cc1ccc(Cl)cc1 | CS(=O)(=O)[C]=C=O + [CH2]c1ccc(Cl)cc1 | 84.2 |

| substituent | molecule | product | bond dissociation enthalpy (kcal/mol) |
| --- | --- | --- | --- |
| 2-thienyl | Cc1ccc(CC(CO)c2cccs2)cc1 | Cc1ccc(C[C](CO)c2cccs2)cc1 + [H] | 85.4 |
| ethynyl | C#CC(CO)Cc1ccc(C)cc1 | C#C[C](CO)Cc1ccc(C)cc1 + [H] | 88.7 |
| isopropyl | Cc1ccc(CC(CO)C(C)C)cc1 | Cc1ccc(C[C](CO)C(C)C)cc1 + [H] | 96.7 |
| cyclobutyl | Cc1ccc(CC(CO)C2CCC2)cc1 | Cc1ccc(C[C](CO)C2CCC2)cc1 + [H] | 96.7 |
| aminomethyl | Cc1ccc(CC(CN)CO)cc1 | Cc1ccc(C[C](CN)CO)cc1 + [H] | 97.2 |